## Acidities, calculated (isolated molecules, 298.15 K, ±0.5 kcal/mol)

### CCN1CCC(S)C1

ion formed,atom,deprotonation enthalpy (kcal/mol)
CCN1CCC([S-])C1,S,351.4

### CN(C)C1CCN(CN)C1

ion formed,atom,deprotonation enthalpy (kcal/mol)
CN(C)C1CCN(C[NH-])C1,N,389.9

### CN(C)C1CCN(O)C1

ion formed,atom,deprotonation enthalpy (kcal/mol)
CN(C)C1CCN([O-])C1,O,374.1

### CN(C)C1CCN(S(C)(=O)=O)C1

ion formed,atom,deprotonation enthalpy (kcal/mol)
[CH2-]S(=O)(=O)N1CCC(N(C)C)C1,C,365.5

### CN(C)N1CCC(C(=O)O)C1

ion formed,atom,deprotonation enthalpy (kcal/mol)
CN(C)N1CCC(C(=O)[O-])C1,O,340.7
CN(C)N1CC[C-](C(=O)O)C1,C,367.0